# Calculated conformers (isolated molecules, atoms numbered as in the SMILES, hydrogens last, ±0.1 kcal/mol)

## CS[C@@H]1[C@@H]2[C@@H](CCCCS[C@@H]2C=O)CC[C@@]1([N+](=O)[O-])S(N)(=O)=O

| conformer | shape | ΔE (kcal/mol) |
| --- | --- | --- |
| 1 | C1-S2-C3-C4 -106°; S10-C11-C12-O13 16°; C15-C16-N17-O18 61°; C15-C16-S20-N21 -148°; C16-S20-N21-H44 -56°; S2 on C3 equatorial; C11 on C4 equatorial; C6 on C5 axial; N17 on C16 axial; S20 on C16 equatorial | 0.00 |
| 2 | C1-S2-C3-C4 73°; S10-C11-C12-O13 -172°; C15-C16-N17-O18 89°; C15-C16-S20-N21 -159°; C16-S20-N21-H44 116°; S2 on C3 equatorial; C11 on C4 equatorial; C6 on C5 axial; N17 on C16 axial; S20 on C16 equatorial | 1.88 |
| 3 | C1-S2-C3-C4 -131°; S10-C11-C12-O13 178°; C15-C16-N17-O18 70°; C15-C16-S20-N21 -40°; C16-S20-N21-H44 -93°; S2 on C3 equatorial; C11 on C4 equatorial; C6 on C5 axial; N17 on C16 axial; S20 on C16 equatorial | 2.55 |
| 4 | C1-S2-C3-C4 72°; S10-C11-C12-O13 -169°; C15-C16-N17-O18 120°; C15-C16-S20-N21 -168°; C16-S20-N21-H44 68°; hydrogen bond N21-H···O18 2.26 Å | 4.54 |

## CS(=O)(=O)c1n[nH]c(Nc2cc3ccncc3c3ncncc23)n1

| conformer | shape | ΔE (kcal/mol) |
| --- | --- | --- |
| 1 | C1-S2-C5-N6 135°; N7-C8-N9-C10 37°; C8-N9-C10-C11 17° | 0.00 |
| 2 | C1-S2-C5-N6 0°; N7-C8-N9-C10 -13°; C8-N9-C10-C11 -112° | 0.25 |
| 3 | C1-S2-C5-N6 -5°; N7-C8-N9-C10 172°; C8-N9-C10-C11 -2° | 0.29 |
| 4 | C1-S2-C5-N6 128°; N7-C8-N9-C10 12°; C8-N9-C10-C11 111° | 0.47 |
| 5 | C1-S2-C5-N6 119°; N7-C8-N9-C10 168°; C8-N9-C10-C11 -7° | 0.55 |

## O=C(O)C/C=C/C[N+](=O)[O-]

| conformer | shape | ΔE (kcal/mol) |
| --- | --- | --- |
| 1 | O1-C2-O3-H11 0°; O1-C2-C4-C5 10°; C2-C4-C5-C6 127°; C5-C6-C7-N8 -118°; C6-C7-N8-O9 114° | 0.00 |
| 2 | O1-C2-O3-H11 0°; O1-C2-C4-C5 14°; C2-C4-C5-C6 135°; C5-C6-C7-N8 122°; C6-C7-N8-O9 57° | 0.30 |
| 3 | O1-C2-O3-H11 0°; O1-C2-C4-C5 126°; C2-C4-C5-C6 -120°; C5-C6-C7-N8 115°; C6-C7-N8-O9 65° | 0.67 |
| 4 | O1-C2-O3-H11 0°; O1-C2-C4-C5 -131°; C2-C4-C5-C6 119°; C5-C6-C7-N8 119°; C6-C7-N8-O9 65° | 0.86 |

## COC(=O)CN[C@@H]1C[C@@H]1CN

| conformer | shape | ΔE (kcal/mol) |
| --- | --- | --- |
| 1 | C1-O2-C3-O4 -1°; O2-C3-C5-N6 167°; C3-C5-N6-C7 -69°; C5-N6-C7-C8 -79°; C8-C9-C10-N11 -153° | 0.00 |
| 2 | C1-O2-C3-O4 1°; O2-C3-C5-N6 -167°; C3-C5-N6-C7 69°; C5-N6-C7-C8 157°; C8-C9-C10-N11 77° | 0.25 |
| 3 | C1-O2-C3-O4 2°; O2-C3-C5-N6 -168°; C3-C5-N6-C7 72°; C5-N6-C7-C8 171°; C8-C9-C10-N11 -158° | 0.58 |
| 4 | C1-O2-C3-O4 -1°; O2-C3-C5-N6 160°; C3-C5-N6-C7 162°; C5-N6-C7-C8 157°; C8-C9-C10-N11 82° | 1.07 |
| 5 | C1-O2-C3-O4 -1°; O2-C3-C5-N6 162°; C3-C5-N6-C7 156°; C5-N6-C7-C8 165°; C8-C9-C10-N11 -163° | 1.22 |

## COC(=O)CN[C@@H]1C[C@H]1CN

| conformer | shape | ΔE (kcal/mol) |
| --- | --- | --- |
| 1 | C1-O2-C3-O4 -2°; O2-C3-C5-N6 169°; C3-C5-N6-C7 -70°; C5-N6-C7-C8 -88°; C8-C9-C10-N11 150° | 0.00 |
| 2 | C1-O2-C3-O4 1°; O2-C3-C5-N6 69°; C3-C5-N6-C7 54°; C5-N6-C7-C8 149°; C8-C9-C10-N11 152° | 0.34 |
| 3 | C1-O2-C3-O4 -1°; O2-C3-C5-N6 160°; C3-C5-N6-C7 166°; C5-N6-C7-C8 157°; C8-C9-C10-N11 153° | 0.97 |
| 4 | C1-O2-C3-O4 1°; O2-C3-C5-N6 -158°; C3-C5-N6-C7 -165°; C5-N6-C7-C8 -86°; C8-C9-C10-N11 -80° | 1.25 |
| 5 | C1-O2-C3-O4 -1°; O2-C3-C5-N6 159°; C3-C5-N6-C7 163°; C5-N6-C7-C8 156°; C8-C9-C10-N11 -85° | 1.31 |

## CC(=O)OCCc1cccc(CN)c1

| conformer | shape | ΔE (kcal/mol) |
| --- | --- | --- |
| 1 | C1-C2-O4-C5 -174°; C2-O4-C5-C6 74°; O4-C5-C6-C7 52°; C5-C6-C7-C8 89°; C10-C11-C12-N13 -121° | 0.00 |
| 2 | C1-C2-O4-C5 -172°; C2-O4-C5-C6 107°; O4-C5-C6-C7 -57°; C5-C6-C7-C8 117°; C10-C11-C12-N13 -92° | 0.21 |
| 3 | C1-C2-O4-C5 -180°; C2-O4-C5-C6 82°; O4-C5-C6-C7 180°; C5-C6-C7-C8 81°; C10-C11-C12-N13 140° | 0.71 |
| 4 | C1-C2-O4-C5 179°; C2-O4-C5-C6 -82°; O4-C5-C6-C7 -179°; C5-C6-C7-C8 92°; C10-C11-C12-N13 -89° | 0.74 |
| 5 | C1-C2-O4-C5 179°; C2-O4-C5-C6 -83°; O4-C5-C6-C7 -178°; C5-C6-C7-C8 91°; C10-C11-C12-N13 88° | 0.76 |